A relaxed molecule, calculated positions (Å). Atoms in the order of the SMILES, hydrogens last

C=C/C=C(/C(=O)Br)C1CC1:

atom x y z
C1 -2.057 -2.369 -0.700
C2 -1.305 -1.402 -0.156
C3 -0.861 -0.263 -0.934
C4 -0.105 0.752 -0.470
C5 0.182 1.942 -1.303
O6 0.655 2.957 -0.912
Br7 -0.265 1.812 -3.227
C8 0.442 0.842 0.913
C9 1.223 -0.302 1.503
C10 1.927 0.960 1.102
H11 -2.399 -3.210 -0.118
H12 -2.345 -2.331 -1.742
H13 -1.031 -1.449 0.888
H14 -1.192 -0.229 -1.965
H15 -0.158 1.424 1.601
H16 1.375 -1.172 0.881
H17 1.093 -0.509 2.554
H18 2.541 0.924 0.214
H19 2.281 1.626 1.872

Angles: C1–C2–C3 121°, C2–C3–C4 125°, C3–C4–C5 121°, C3–C4–C8 125°, C5–C4–C8 114°, C4–C5–O6 125°, C4–C5–Br7 117°, O6–C5–Br7 118°, C4–C8–C9 121°, C4–C8–C10 119°, C9–C8–C10 60°, C8–C9–C10 60°, C8–C10–C9 60°

C3=C4 E: C2 and C5 on opposite sides